Geometry and vibrations of C[C@@H](CC#N)[C@@]1(C=O)CO[C@H]2c3[nH]cnc3C[C@@H]2C1, C14H17N3O2, computed (isolated molecules, Å, at the energy minimum):

36
C14H17N3O2
C 3.17 -1.34 0.17
C 1.65 -1.17 0.25
C 1.04 -2.33 1.05
C 1.44 -2.34 2.46
N 1.76 -2.31 3.57
C 1.24 0.26 0.72
C 2.18 0.75 1.81
O 3.02 1.59 1.64
C 1.38 1.22 -0.49
O 0.42 0.97 -1.51
C -0.86 1.19 -0.95
C -2.06 1.00 -1.81
N -2.60 1.43 -2.99
C -3.93 1.12 -2.93
N -4.28 0.58 -1.78
C -3.10 0.50 -1.08
C -2.70 0.16 0.33
C -1.17 0.14 0.13
C -0.20 0.34 1.28
H 3.61 -1.39 1.17
H 3.41 -2.26 -0.35
H 3.64 -0.51 -0.35
H 1.25 -1.27 -0.76
H 1.36 -3.27 0.60
H -0.05 -2.31 1.01
H 2.03 0.29 2.81
H 2.36 1.11 -0.95
H 1.29 2.25 -0.14
H -0.87 2.20 -0.51
H -2.11 1.81 -3.78
H -4.59 1.30 -3.76
H -3.09 -0.78 0.69
H -3.00 0.95 1.02
H -0.94 -0.82 -0.36
H -0.36 1.33 1.72
H -0.34 -0.38 2.09

Frequencies (harmonic, cm-1): 51, 53, 56, 103, 108, 138, 145, 159, 222, 241, 250, 256, 284, 288, 307, 359, 367, 395, 407, 415, 458, 493, 504, 520, 530, 555, 654, 667, 672, 685, 714, 744, 825, 840, 853, 880, 902, 916, 928, 959, 964, 994, 1009, 1029, 1040, 1059, 1077, 1091, 1105, 1123, 1125, 1140, 1168, 1178, 1191, 1201, 1238, 1249, 1268, 1274, 1298, 1318, 1320, 1328, 1340, 1366, 1380, 1386, 1389, 1397, 1418, 1420, 1431, 1432, 1474, 1476, 1493, 1500, 1506, 1512, 1515, 1530, 1604, 1762, 2293, 2930, 2961, 3019, 3024, 3030, 3040, 3041, 3054, 3066, 3078, 3099, 3112, 3113, 3132, 3143, 3260, 3677
Zero-point energy: 8.127 eV
Entropy at 298.15 K (vibrations below 60 cm^-1 counted as 60): 540.9 J/(mol K)
Rotational constants (GHz): 0.805, 0.229, 0.206